Isomers, computed (isolated molecules, 298.15 K)

**C11H12O2 (±0.6 kcal/mol)**

isomer,relative enthalpy (kcal/mol)
C=Cc1cccc(C(=O)CCO)c1,0.0
COc1ccc(/C=C/C(C)=O)cc1,5.4
C=C(/C=C/Oc1ccccc1)OC,27.9
C=C[C@@H]1O[C@H]1c1ccc(OC)cc1,36.0

**C5H10O2Si (±0.4 kcal/mol)**

isomer,relative enthalpy (kcal/mol)
C[C@@H]1C(=O)OC[C@H]1[SiH3],0.0
O=C(O)[C@@H]1CC[C@@H]1[SiH3],11.3
O=C(O)C[C@@H]1C[C@H]1[SiH3],11.4
C=CCOC(=O)C[SiH3],15.2
C=C[C@@H]([SiH3])OC(C)=O,17.5

**C13H18N2OS (±0.3 kcal/mol)**

isomer,relative enthalpy (kcal/mol)
O=C(Cc1nncs1)[C@@H]1CC[C@@H]2CCCC[C@H]21,0.0
O=C(Cc1nncs1)[C@@H]1CC[C@H]2CCCC[C@H]21,0.5
O=C(Cc1nncs1)[C@@H]1CC[C@@H]2CCCC[C@@H]21,1.1
O=C(Cc1nncs1)[C@@H]1CC[C@H]2CCCC[C@@H]21,1.6

**C10H18OS (±0.2 kcal/mol)**

isomer,relative enthalpy (kcal/mol)
C=C[C@@H](S/C=C\CO)C(C)(C)C,0.0
C=C[C@@H](S/C=C/CO)C(C)(C)C,0.2

**C6H9FO2S (±0.2 kcal/mol)**

isomer,relative enthalpy (kcal/mol)
C=C[C@@H](F)O/C=C/[S@@](C)=O,0.0
C=C[C@@H](F)O/C=C/[S@](C)=O,0.2
C=C[C@@H](F)O/C=C\[S@](C)=O,2.6
C=C[C@@H](F)O/C=C\[S@@](C)=O,2.7

**C9H15F2NO (±0.2 kcal/mol)**

isomer,relative enthalpy (kcal/mol)
CCC(=O)[C@@H]1CNCC[C@@H]1C(F)F,0.0
CCC(=O)[C@@H]1CNCC[C@H]1C(F)F,0.9